# Reaction enthalpies from bond strengths, calculated (isolated molecules, 298.15 K, bond dissociation enthalpies in kJ/mol, from a machine-learned potential, ±2 kJ/mol)

ON=Cc1c[nH]cn1 + BrBr (bromine) -> Br (hydrogen bromide) + ON=Cc1c[nH]c(Br)n1
Broken: H-C in ON=Cc1c[nH]cn1 490.0, Br-Br in BrBr (bromine) 192.5
Formed: H-Br in Br (hydrogen bromide) 364.7, C-Br in ON=Cc1c[nH]c(Br)n1 351.1
ΔH = 682.5 - 715.8 = -33.3 kJ/mol

CC(=O)CC(O)C(=O)CCO + Br (hydrogen bromide) -> CC(=O)CC(O)Br + O=CCCO
Broken: C-C in CC(=O)CC(O)C(=O)CCO 341.6, Br-H in Br (hydrogen bromide) 364.7
Formed: C-Br in CC(=O)CC(O)Br 288.8, C-H in O=CCCO 376.6
ΔH = 706.3 - 665.4 = 40.9 kJ/mol

CC(=O)CC=NCOC(C)=O + N (ammonia) -> CC(N)=O (acetamide) + CC(=O)CC=NCO
Broken: C-O in CC(=O)CC=NCOC(C)=O 410.0, N-H in N (ammonia) 448.6
Formed: C-N in CC(N)=O (acetamide) 410.2, O-H in CC(=O)CC=NCO 436.7
ΔH = 858.6 - 846.9 = 11.7 kJ/mol

CC(C)CCC(F)(F)F + S (hydrogen sulfide) -> CS (methanethiol) + CCCCC(F)(F)F
Broken: C-C in CC(C)CCC(F)(F)F 369.1, S-H in S (hydrogen sulfide) 380.5
Formed: C-S in CS (methanethiol) 311.1, C-H in CCCCC(F)(F)F 414.0
ΔH = 749.6 - 725.1 = 24.5 kJ/mol